# Binding of pairs of molecules (calculated, isolated molecules, best geometry found, against the relaxed molecules far apart, machine-learned potential, ±0.4 kJ/mol)

pair: binding energy (kJ/mol)
- CC with c1ccsc1: 8.8
- Nc1ccccc1 with CCCC: 17.6